Calculated conformers of C=CCC[C@@](O)(C#N)CC(=O)O (gas phase, atoms numbered as in the SMILES, hydrogens last, ±0.004 eV)

{"conformer": "1", "shape": "C1-C2-C3-C4 -117°; C2-C3-C4-C5 180°; C3-C4-C5-O6 -59°; C4-C5-O6-H20 -175°; C4-C5-C9-C10 177°; hydrogen bond O6-H···O11 1.98 Å", "relative_energy_ev": 0.000}
{"conformer": "2", "shape": "C1-C2-C3-C4 0°; C2-C3-C4-C5 179°; C3-C4-C5-O6 -59°; C4-C5-O6-H20 -174°; C4-C5-C9-C10 177°; hydrogen bond O6-H···O11 1.97 Å", "relative_energy_ev": 0.008}
{"conformer": "3", "shape": "C1-C2-C3-C4 117°; C2-C3-C4-C5 174°; C3-C4-C5-O6 -178°; C4-C5-O6-H20 -176°; C4-C5-C9-C10 175°; hydrogen bond O6-H···O11 1.97 Å", "relative_energy_ev": 0.027}
{"conformer": "4", "shape": "C1-C2-C3-C4 118°; C2-C3-C4-C5 -177°; C3-C4-C5-O6 60°; C4-C5-O6-H20 -177°; C4-C5-C9-C10 180°; hydrogen bond O6-H···O11 1.98 Å", "relative_energy_ev": 0.049}
{"conformer": "5", "shape": "C1-C2-C3-C4 -14°; C2-C3-C4-C5 -90°; C3-C4-C5-O6 -178°; C4-C5-O6-H20 -177°; C4-C5-C9-C10 177°; hydrogen bond O6-H···O11 1.97 Å", "relative_energy_ev": 0.102}